Calculated positions (Å), a relaxed molecule. Atoms in no particular order

23
C10H10O3
H 0.591 -1.380 0.260
C -0.641 1.253 0.974
H 2.715 -1.389 -1.288
H 0.396 3.798 2.575
C 2.058 -1.952 -1.954
H -0.330 -2.646 -0.521
C -0.079 -1.582 -0.578
O -1.020 2.258 -2.292
H -1.927 -0.872 -1.397
C -1.013 0.740 -0.327
H -1.948 -1.039 0.349
H -0.877 -0.334 2.451
H 2.062 -2.986 -1.612
O -0.233 2.550 1.046
H 0.005 1.612 4.168
O 0.175 -0.771 -2.804
H 2.432 -1.889 -2.971
C -0.147 1.698 3.107
C 0.672 -1.373 -1.877
C -1.335 -0.726 -0.496
C -0.606 0.679 2.209
C -1.010 1.549 -1.376
C 0.060 2.802 2.356

Bonds of each atom but hydrogen, with their lengths:
C2: C10 1.447, O14 1.362, C21 1.362
C5: H3 1.092, H13 1.089, H17 1.085, C19 1.504
C7: H1 1.092, H6 1.095, C19 1.515, C20 1.522
O8: C22 1.158
C10: C2 1.447, C20 1.510, C22 1.325
O14: C2 1.362, C23 1.366
O16: C19 1.212
C18: H15 1.075, C21 1.434, C23 1.351
C19: C5 1.504, C7 1.515, O16 1.212
C20: C7 1.522, H9 1.088, C10 1.510, H11 1.090
C21: C2 1.362, H12 1.076, C18 1.434
C22: O8 1.158, C10 1.325
C23: H4 1.074, O14 1.366, C18 1.351

Double bonds: O8=C22, C10=C22, O16=C19
Aromatic bonds: C2:O14, C2:C21, O14:C23, C18:C21, C18:C23

SMILES: CC(=O)CCC(=C=O)c1ccco1

Atoms in the order of the SMILES: C5, C19, O16, C7, C20, C10, C22, O8, C2, C21, C18, C23, O14